A relaxed molecule: calculated positions (Å); atoms in the order of the SMILES, hydrogens last

26
C8H15NO2
C 2.89 0.11 3.01
O 1.69 0.37 2.31
C 1.90 0.42 0.92
C 0.57 0.64 0.21
C -0.07 1.92 0.70
O -0.29 2.87 -0.02
C -0.37 -0.51 0.48
C -1.40 -0.99 -0.26
N -1.95 -0.59 -1.45
C -1.30 0.39 -2.29
C -2.62 -1.64 -2.21
H 3.63 0.90 2.81
H 3.31 -0.85 2.72
H 2.65 0.10 4.07
H 2.35 -0.52 0.57
H 2.59 1.24 0.68
H 0.78 0.77 -0.85
H -0.35 1.94 1.76
H -0.24 -0.98 1.44
H -1.93 -1.82 0.18
H -0.38 0.01 -2.74
H -1.98 0.66 -3.10
H -1.08 1.29 -1.72
H -3.32 -1.19 -2.90
H -3.17 -2.29 -1.53
H -1.91 -2.26 -2.78

Bonds of each atom but hydrogen, with their lengths:
C1: O2 1.41, H12 1.10, H13 1.09, H14 1.09
O2: C1 1.41, C3 1.41
C3: O2 1.41, C4 1.52, H15 1.10, H16 1.10
C4: C3 1.52, C5 1.51, C7 1.51, H17 1.09
C5: C4 1.51, O6 1.21, H18 1.10
O6: C5 1.21
C7: C4 1.51, C8 1.36, H19 1.08
C8: C7 1.36, N9 1.37, H20 1.08
N9: C8 1.37, C10 1.45, C11 1.46
C10: N9 1.45, H21 1.09, H22 1.09, H23 1.09
C11: N9 1.46, H24 1.08, H25 1.09, H26 1.10

Double bonds: C5=O6, C7=C8

C4 [C@H]: H17, C5, C7 anticlockwise seen from C3
C7=C8 Z: C4 and N9 on the same side

SMILES: COC[C@H](C=O)/C=C\N(C)C